## Reaction enthalpies from bond strengths (calculated, isolated molecules, 298.15 K, bond dissociation enthalpies in kcal/mol, from a machine-learned potential, ±0.5 kcal/mol)

CC1(C)CCOC1CO + chlorine (ClCl) -> hydrogen chloride (Cl) + CC1(C)CCOC1C(O)Cl: ΔH -33.4 kcal/mol
  broken: H-C in CC1(C)CCOC1CO 93.9, Cl-Cl in chlorine (ClCl) 57.8
  formed: H-Cl in hydrogen chloride (Cl) 103.0, C-Cl in CC1(C)CCOC1C(O)Cl 82.1